# Conformers (computed, gas phase, atoms numbered as in the SMILES, hydrogens last, ±0.1 kcal/mol)

## C=CO[C@@H](/C=C\P(C)C)OC

conformer	shape	relative energy (kcal/mol)
1	C1-C2-O3-C4 175°; C2-O3-C4-C5 -59°; O3-C4-C5-C6 -70°; C5-C6-P7-C8 95°; O3-C4-O10-C11 64°	0.00
2	C1-C2-O3-C4 170°; C2-O3-C4-C5 -63°; O3-C4-C5-C6 -170°; C5-C6-P7-C8 159°; O3-C4-O10-C11 68°	0.63
3	C1-C2-O3-C4 176°; C2-O3-C4-C5 136°; O3-C4-C5-C6 -79°; C5-C6-P7-C8 -158°; O3-C4-O10-C11 67°	0.95
4	C1-C2-O3-C4 5°; C2-O3-C4-C5 166°; O3-C4-C5-C6 -134°; C5-C6-P7-C8 129°; O3-C4-O10-C11 162°	1.36
5	C1-C2-O3-C4 -171°; C2-O3-C4-C5 79°; O3-C4-C5-C6 -123°; C5-C6-P7-C8 -82°; O3-C4-O10-C11 66°	1.68

## C=C(C(C)C)n1cccc1

conformer	shape	relative energy (kcal/mol)
1	C1-C2-C3-C4 8°; C1-C2-N6-C7 36°	0.00
2	C1-C2-C3-C4 122°; C1-C2-N6-C7 -55°	2.12

## COC[C@@H]1N[C@H]1F

conformer	shape	relative energy (kcal/mol)
1	C1-O2-C3-C4 180°; O2-C3-C4-N5 38°	0.00
2	C1-O2-C3-C4 66°; O2-C3-C4-N5 -89°	2.26
3	C1-O2-C3-C4 176°; O2-C3-C4-N5 162°	2.32
4	C1-O2-C3-C4 -68°; O2-C3-C4-N5 169°	2.34
5	C1-O2-C3-C4 73°; O2-C3-C4-N5 154°	3.24

## O=C(O[C@@H](CC(=O)C1CC1)[C@@H]1NCCCO1)c1ncc[nH]1

conformer	shape	relative energy (kcal/mol)
1	O1-C2-O3-C4 1°; C2-O3-C4-C5 -62°; O3-C4-C5-C6 -145°; C4-C5-C6-O7 12°; C5-C6-C8-C9 143°; C4 on C11 equatorial	0.00
2	O1-C2-O3-C4 -8°; C2-O3-C4-C5 134°; O3-C4-C5-C6 -172°; C4-C5-C6-O7 -131°; C5-C6-C8-C9 150°; C4 on C11 equatorial	0.70
3	O1-C2-O3-C4 -3°; C2-O3-C4-C5 171°; O3-C4-C5-C6 -159°; C4-C5-C6-O7 47°; C5-C6-C8-C9 151°; C4 on C11 equatorial	0.90
4	O1-C2-O3-C4 1°; C2-O3-C4-C5 80°; O3-C4-C5-C6 173°; C4-C5-C6-O7 -94°; C5-C6-C8-C9 -16°; C4 on C11 equatorial; hydrogen bond N12-H···O7 2.18 Å	1.07
5	O1-C2-O3-C4 -2°; C2-O3-C4-C5 139°; O3-C4-C5-C6 -69°; C4-C5-C6-O7 -9°; C5-C6-C8-C9 149°; C4 on C11 equatorial	2.03

## O=c1cc(O)cc[nH]1

conformer	shape	relative energy (kcal/mol)
1	C3-C4-O5-H10 1°	0.00
2	C3-C4-O5-H10 -180°	1.52

## Cc1ccc([C@@H](O)/C=C/C(=O)[SiH3])cc1

conformer	shape	relative energy (kcal/mol)
1	C4-C5-C6-O7 123°; C5-C6-O7-H21 -47°; C5-C6-C8-C9 -118°; C8-C9-C10-O11 -178°	0.00
2	C4-C5-C6-O7 -40°; C5-C6-O7-H21 -50°; C5-C6-C8-C9 108°; C8-C9-C10-O11 180°	0.56
3	C4-C5-C6-O7 -43°; C5-C6-O7-H21 -55°; C5-C6-C8-C9 16°; C8-C9-C10-O11 -178°	0.59
4	C4-C5-C6-O7 -22°; C5-C6-O7-H21 177°; C5-C6-C8-C9 118°; C8-C9-C10-O11 179°	0.61
5	C4-C5-C6-O7 140°; C5-C6-O7-H21 -50°; C5-C6-C8-C9 108°; C8-C9-C10-O11 -180°	0.65